Bond dissociation enthalpies of CS(=O)CCCC=O (calculated, gas phase, 298.15 K, from a machine-learned potential, ±1.9 kJ/mol)

| bond | radicals formed | bond dissociation enthalpy (kJ/mol) |
| --- | --- | --- |
| C-S | methyl radical, [CH3] + O=CCCC[S]=O | 230.1 |
| C-S | C[S]=O + [CH2]CCC=O | 231.1 |
| C-C | [CH2]CS(C)=O + [CH2]C=O | 344.1 |
| C-C | [CH2]CCS(C)=O + formyl radical, [CH]=O | 354.0 |
| C-H | CS(=O)CCC[C]=O + hydrogen atom, [H] | 376.3 |
| C-C | [CH2]S(C)=O + [CH2]CC=O | 378.2 |
| C-H | CS(=O)CC[CH]C=O + hydrogen atom, [H] | 384.0 |
| C-H | CS(=O)C[CH]CC=O + hydrogen atom, [H] | 405.6 |
| C-H | CS(=O)[CH]CCC=O + hydrogen atom, [H] | 411.1 |
| C-H | [CH2]S(=O)CCCC=O + hydrogen atom, [H] | 425.7 |